**Computed effects of one substituent (gas phase, 298.15 K, from a machine-learned potential, ±2 kJ/mol)**

Bond dissociation enthalpy:

{"substituent": "cyano", "molecule": "N#Cc1ccc2cc(C#N)oc2c1", "product": "N#Cc1[c]cc2cc(C#N)oc2c1 + [H]", "bond_dissociation_enthalpy_kj_per_mol": 482.7}
{"substituent": "cyclopropyl", "molecule": "N#Cc1cc2ccc(C3CC3)cc2o1", "product": "N#Cc1cc2c[c]c(C3CC3)cc2o1 + [H]", "bond_dissociation_enthalpy_kj_per_mol": 472.1}
{"substituent": "carboxy", "molecule": "N#Cc1cc2ccc(C(=O)O)cc2o1", "product": "N#Cc1cc2c[c]c(C(=O)O)cc2o1 + [H]", "bond_dissociation_enthalpy_kj_per_mol": 480.3}
{"substituent": "acetamido", "molecule": "CC(=O)Nc1ccc2cc(C#N)oc2c1", "product": "CC(=O)Nc1[c]cc2cc(C#N)oc2c1 + [H]", "bond_dissociation_enthalpy_kj_per_mol": 475.7}
{"substituent": "methoxy", "molecule": "COc1ccc2cc(C#N)oc2c1", "product": "COc1[c]cc2cc(C#N)oc2c1 + [H]", "bond_dissociation_enthalpy_kj_per_mol": 477.4}
{"substituent": "chloro", "molecule": "N#Cc1cc2ccc(Cl)cc2o1", "product": "N#Cc1cc2c[c]c(Cl)cc2o1 + [H]", "bond_dissociation_enthalpy_kj_per_mol": 482.1}
{"substituent": "hydroxymethyl", "molecule": "N#Cc1cc2ccc(CO)cc2o1", "product": "N#Cc1cc2c[c]c(CO)cc2o1 + [H]", "bond_dissociation_enthalpy_kj_per_mol": 475.1}
{"substituent": "isopropyl", "molecule": "CC(C)c1ccc2cc(C#N)oc2c1", "product": "CC(C)c1[c]cc2cc(C#N)oc2c1 + [H]", "bond_dissociation_enthalpy_kj_per_mol": 471.9}
{"substituent": "fluoro", "molecule": "N#Cc1cc2ccc(F)cc2o1", "product": "N#Cc1cc2c[c]c(F)cc2o1 + [H]", "bond_dissociation_enthalpy_kj_per_mol": 485.3}
{"substituent": "acetyl", "molecule": "CC(=O)c1ccc2cc(C#N)oc2c1", "product": "CC(=O)c1[c]cc2cc(C#N)oc2c1 + [H]", "bond_dissociation_enthalpy_kj_per_mol": 472.0}
{"substituent": "trifluoromethyl", "molecule": "N#Cc1cc2ccc(C(F)(F)F)cc2o1", "product": "N#Cc1cc2c[c]c(C(F)(F)F)cc2o1 + [H]", "bond_dissociation_enthalpy_kj_per_mol": 480.9}
{"substituent": "benzyl", "molecule": "N#Cc1cc2ccc(Cc3ccccc3)cc2o1", "product": "N#Cc1cc2c[c]c(Cc3ccccc3)cc2o1 + [H]", "bond_dissociation_enthalpy_kj_per_mol": 474.0}

{"substituent": "nitro", "molecule": "O=[N+]([O-])CC(O)CCO", "product": "O=[N+]([O-])C[C](O)CCO + [H]", "bond_dissociation_enthalpy_kj_per_mol": 386.0}
{"substituent": "phenyl", "molecule": "OCCC(O)Cc1ccccc1", "product": "OCC[C](O)Cc1ccccc1 + [H]", "bond_dissociation_enthalpy_kj_per_mol": 388.9}
{"substituent": "mercapto", "molecule": "OCCC(O)CS", "product": "OCC[C](O)CS + [H]", "bond_dissociation_enthalpy_kj_per_mol": 380.4}
{"substituent": "aminomethyl", "molecule": "NCCC(O)CCO", "product": "NCC[C](O)CCO + [H]", "bond_dissociation_enthalpy_kj_per_mol": 400.7}
{"substituent": "hydroxymethyl", "molecule": "OCCC(O)CCO", "product": "OCC[C](O)CCO + [H]", "bond_dissociation_enthalpy_kj_per_mol": 390.0}
{"substituent": "ethynyl", "molecule": "C#CCC(O)CCO", "product": "C#CC[C](O)CCO + [H]", "bond_dissociation_enthalpy_kj_per_mol": 394.5}
{"substituent": "hydroxy", "molecule": "OCCC(O)CO", "product": "OCC[C](O)CO + [H]", "bond_dissociation_enthalpy_kj_per_mol": 390.8}
{"substituent": "trifluoromethyl", "molecule": "OCCC(O)CC(F)(F)F", "product": "OCC[C](O)CC(F)(F)F + [H]", "bond_dissociation_enthalpy_kj_per_mol": 388.2}
{"substituent": "fluoro", "molecule": "OCCC(O)CF", "product": "OCC[C](O)CF + [H]", "bond_dissociation_enthalpy_kj_per_mol": 389.9}
{"substituent": "acetyl", "molecule": "CC(=O)CC(O)CCO", "product": "CC(=O)C[C](O)CCO + [H]", "bond_dissociation_enthalpy_kj_per_mol": 393.8}
{"substituent": "methoxycarbonyl", "molecule": "COC(=O)CC(O)CCO", "product": "COC(=O)C[C](O)CCO + [H]", "bond_dissociation_enthalpy_kj_per_mol": 394.6}
{"substituent": "vinyl", "molecule": "C=CCC(O)CCO", "product": "C=CC[C](O)CCO + [H]", "bond_dissociation_enthalpy_kj_per_mol": 389.1}

Hydrogenation of the C=O bond with [H][H]:

{"substituent": "carboxy", "molecule": "O=C(O)CC(=O)C(O)Oc1ccccc1", "product": "O=C(O)CC(O)C(O)Oc1ccccc1", "reaction_enthalpy_kj_per_mol": -88.5}
{"substituent": "vinyl", "molecule": "C=CCC(=O)C(O)Oc1ccccc1", "product": "C=CCC(O)C(O)Oc1ccccc1", "reaction_enthalpy_kj_per_mol": -71.7}
{"substituent": "hydroxy", "molecule": "O=C(CO)C(O)Oc1ccccc1", "product": "OCC(O)C(O)Oc1ccccc1", "reaction_enthalpy_kj_per_mol": -74.3}
{"substituent": "H", "molecule": "CC(=O)C(O)Oc1ccccc1", "product": "CC(O)C(O)Oc1ccccc1", "reaction_enthalpy_kj_per_mol": -74.7}
{"substituent": "2-furyl", "molecule": "O=C(Cc1ccco1)C(O)Oc1ccccc1", "product": "OC(Cc1ccco1)C(O)Oc1ccccc1", "reaction_enthalpy_kj_per_mol": -75.4}
{"substituent": "cyanomethyl", "molecule": "N#CCCC(=O)C(O)Oc1ccccc1", "product": "N#CCCC(O)C(O)Oc1ccccc1", "reaction_enthalpy_kj_per_mol": -81.5}
{"substituent": "fluoro", "molecule": "O=C(CF)C(O)Oc1ccccc1", "product": "OC(CF)C(O)Oc1ccccc1", "reaction_enthalpy_kj_per_mol": -88.8}